## Conformers, calculated (isolated molecules, atoms numbered as in the SMILES, hydrogens last, ±0.4 kJ/mol)

### O=C(CBr)c1cccc(Cc2ccccc2)c1

{"conformer": "1", "shape": "O1-C2-C3-Br4 106°; O1-C2-C5-C6 -1°; C8-C9-C10-C11 152°; C9-C10-C11-C12 100°", "relative_energy_kj_per_mol": 0.0}
{"conformer": "2", "shape": "O1-C2-C3-Br4 -110°; O1-C2-C5-C6 5°; C8-C9-C10-C11 138°; C9-C10-C11-C12 -63°", "relative_energy_kj_per_mol": 0.5}
{"conformer": "3", "shape": "O1-C2-C3-Br4 -105°; O1-C2-C5-C6 179°; C8-C9-C10-C11 -59°; C9-C10-C11-C12 117°", "relative_energy_kj_per_mol": 2.1}
{"conformer": "4", "shape": "O1-C2-C3-Br4 105°; O1-C2-C5-C6 179°; C8-C9-C10-C11 46°; C9-C10-C11-C12 62°", "relative_energy_kj_per_mol": 2.2}
{"conformer": "5", "shape": "O1-C2-C3-Br4 108°; O1-C2-C5-C6 175°; C8-C9-C10-C11 -38°; C9-C10-C11-C12 -66°", "relative_energy_kj_per_mol": 2.4}

### O=C(CC(F)(F)F)c1cccc(C2CC2)c1

{"conformer": "1", "shape": "O1-C2-C3-C4 0°; C2-C3-C4-F5 -61°; O1-C2-C8-C9 180°; C11-C12-C13-C14 -145°", "relative_energy_kj_per_mol": 0.0}
{"conformer": "2", "shape": "O1-C2-C3-C4 -93°; C2-C3-C4-F5 58°; O1-C2-C8-C9 -179°; C11-C12-C13-C14 147°", "relative_energy_kj_per_mol": 0.7}
{"conformer": "3", "shape": "O1-C2-C3-C4 0°; C2-C3-C4-F5 -62°; O1-C2-C8-C9 180°; C11-C12-C13-C14 -36°", "relative_energy_kj_per_mol": 0.8}
{"conformer": "4", "shape": "O1-C2-C3-C4 91°; C2-C3-C4-F5 -178°; O1-C2-C8-C9 -179°; C11-C12-C13-C14 -34°", "relative_energy_kj_per_mol": 1.4}
{"conformer": "5", "shape": "O1-C2-C3-C4 0°; C2-C3-C4-F5 61°; O1-C2-C8-C9 0°; C11-C12-C13-C14 -35°", "relative_energy_kj_per_mol": 1.6}